# Computed isomers (isolated molecules, 298.15 K)

## C3H5N3S (±0.3 kcal/mol)

isomer,enthalpy above the lowest of these (kcal/mol)
CS/C=C\N=[N+]=[N-],53.2
[N-]=[N+]=N/C=C\CS,51.4
C#CNC(=S)NN,57.6
CSn1ccnn1,34.9
N#CCNC(N)=S,0.0

## C7H5F3 (±0.5 kcal/mol)

isomer,enthalpy above the lowest of these (kcal/mol)
C#CCC#CCC(F)(F)F,10.0
CC#CC#CCC(F)(F)F,0.0
CC#CCC#CC(F)(F)F,14.1

## C8H14N2 (±0.2 kcal/mol)

isomer,enthalpy above the lowest of these (kcal/mol)
CC(C)(C)C/N=C\CC#N,3.2
CC(C)(C)C/N=C/CC#N,0.0

## C7H14O3S (±0.5 kcal/mol)

isomer,enthalpy above the lowest of these (kcal/mol)
CC(=O)CCCCS(C)(=O)=O,6.6
CS(=O)(=O)OC1CCCCC1,0.0